Enthalpies of homolysis of COc1cccc(C(=O)NCCO)c1 (computed, gas phase, 298.15 K, ±0.6 kcal/mol)

| bond | radicals formed | enthalpy of homolysis (kcal/mol) |
| --- | --- | --- |
| C-O | [CH3] (methyl radical) + [O]c1cccc(C(=O)NCCO)c1 | 65.7 |
| C-O | C[O] (methoxy radical) + O=C(NCCO)c1c[c]ccc1 | 102.0 |
| C-C | COc1c[c]ccc1 + O=[C]NCCO | 101.7 |
| C-N | COc1cccc([C]=O)c1 + [NH]CCO | 95.8 |
| C-N | COc1cccc(C([NH])=O)c1 + [CH2]CO | 96.0 |
| C-C | [CH2]NC(=O)c1cccc(OC)c1 + [CH2]O | 81.1 |
| C-O | [CH2]CNC(=O)c1cccc(OC)c1 + [OH] (hydroxyl radical) | 95.9 |
| C-H | [CH2]Oc1cccc(C(=O)NCCO)c1 + [H] (hydrogen atom) | 97.8 |
| C-H | COc1[c]ccc(C(=O)NCCO)c1 + [H] (hydrogen atom) | 112.8 |
| C-H | COc1c[c]cc(C(=O)NCCO)c1 + [H] (hydrogen atom) | 112.7 |
| C-H | COc1cc[c]c(C(=O)NCCO)c1 + [H] (hydrogen atom) | 111.8 |
| N-H | COc1cccc(C(=O)[N]CCO)c1 + [H] (hydrogen atom) | 105.5 |
| C-H | COc1cccc(C(=O)N[CH]CO)c1 + [H] (hydrogen atom) | 93.5 |
| C-H | COc1cccc(C(=O)NC[CH]O)c1 + [H] (hydrogen atom) | 91.5 |
| O-H | COc1cccc(C(=O)NCC[O])c1 + [H] (hydrogen atom) | 105.8 |
| C-H | COc1[c]c(C(=O)NCCO)ccc1 + [H] (hydrogen atom) | 111.0 |